**Tautomeric equilibria (computed, isolated molecules, 298.15 K, machine-learned potential, ±1.5 kJ/mol)**

| tautomer A | tautomer B | ΔH (A to B) (kJ/mol) | ΔG (A to B) (kJ/mol) | B at equilibrium (%) |
| --- | --- | --- | --- | --- |
| Nc1cccc(Cl)n1 | N=c1cccc(Cl)[nH]1 | 69 | 69 | <1 |
| Nc1cccc(F)n1 | N=c1cccc(F)[nH]1 | 80 | 80 | <1 |
| Nc1cccc(N)n1 | N=c1cccc(N)[nH]1 | 74 | 72 | <1 |
| Nc1cccc(O)n1 | N=C1C=CCC(=O)N1 | 38 | 36 | <1 |
| Nc1cccc(O)n1 | Nc1cccc(=O)[nH]1 | 20 | 19 | <1 |
| Nc1cccc(O)n1 | N=c1cccc(O)[nH]1 | 82 | 81 | <1 |
| Nc1cccc(O)n1 | N=C1C=CCC(O)=N1 | 86 | 85 | <1 |
| Nc1cccc(S)n1 | NC1=NC(=S)CC=C1 | 86 | 82 | <1 |
| Nc1cccc(S)n1 | N=C1C=CCC(=S)N1 | 58 | 58 | <1 |
| Nc1cccc(S)n1 | Nc1cccc(=S)[nH]1 | 23 | 24 | <1 |
| Nc1cccc(S)n1 | N=c1cccc(S)[nH]1 | 72 | 69 | <1 |
| O=Cc1cccc(O)n1 | O=Cc1cccc(=O)[nH]1 | -2 | -2 | 70 |
| Oc1cccc(Br)n1 | O=c1cccc(Br)[nH]1 | 13 | 12 | <1 |
| Oc1cccc(O)n1 | O=c1cccc(O)[nH]1 | 26 | 23 | <1 |
| Oc1cccc(O)n1 | O=C1C=CCC(=O)N1 | -3 | -8 | 96 |
| Oc1cccc(O)n1 | O=C1C=CCC(O)=N1 | 63 | 58 | <1 |
| Oc1cccc(O)n1 | O=C1CC=CC(O)=N1 | 67 | 62 | <1 |
| Oc1cccc(S)n1 | Oc1cccc(=S)[nH]1 | 33 | 34 | <1 |
| Oc1cccc(S)n1 | OC1=NC(=S)CC=C1 | 94 | 93 | <1 |
| Oc1cccc(S)n1 | O=C1CC=CC(=S)N1 | 13 | 12 | <1 |
| Oc1cccc(S)n1 | O=C1C=CCC(S)=N1 | 78 | 76 | <1 |
| Sc1cccc(Cl)n1 | S=c1cccc(Cl)[nH]1 | 20 | 21 | <1 |
| Sc1cccc(S)n1 | S=C1C=CCC(=S)N1 | 33 | 32 | <1 |
| Sc1cccc(S)n1 | S=c1cccc(S)[nH]1 | 22 | 19 | <1 |
| Sc1cccc(S)n1 | S=C1C=CCC(S)=N1 | 92 | 90 | <1 |
| Sc1cccc(S)n1 | S=C1CC=CC(S)=N1 | 102 | 100 | <1 |
| C#Cc1ccc(O)nc1 | C#Cc1ccc(=O)[nH]c1 | 4 | 3 | 21 |